Calculated positions (Å), a relaxed molecule. Atoms in no particular order

atom	x (Å)	y (Å)	z (Å)
C1	-2.725	0.364	-1.477
H2	1.852	2.376	2.121
O3	1.170	0.504	1.925
C4	1.688	1.625	1.362
H5	-2.642	0.883	-0.535
C6	-0.316	-0.423	0.255
H7	-1.106	1.588	-2.362
H8	0.499	-1.049	-1.557
H9	-1.861	-1.392	-2.482
C10	-1.593	-0.523	-1.895
H11	-3.726	0.055	-1.737
H12	1.812	1.130	-0.704
H13	1.797	-0.775	0.429
C14	0.923	-0.618	1.068
C15	-0.393	-0.693	-1.047
H16	2.410	2.802	-0.180
C17	0.787	-1.794	2.019
H18	-1.185	-0.071	0.801
H19	2.130	-1.119	3.212
O20	1.946	-1.969	2.803
H21	-2.188	0.793	-3.598
C22	1.985	1.847	0.081
C23	-1.811	0.803	-2.587
H24	0.646	-2.704	1.442
H25	-0.098	-1.641	2.646

SMILES: C=CO[C@H](/C=C/C1CC1)CO